Calculated positions (Å), relaxed molecules. Atoms in the order of the SMILES, hydrogens last

N#C/C=C(/Oc1ccccc1)C1CC1

25
N#C/C=C(/Oc1ccccc1)C1CC1
N -0.820 -1.929 3.806
C -0.602 -1.550 2.731
C -0.334 -1.101 1.411
C -0.265 0.218 1.135
O -0.013 0.704 -0.106
C 0.222 -0.206 -1.128
C -0.836 -0.614 -1.925
C -0.584 -1.479 -2.985
C 0.709 -1.926 -3.232
C 1.759 -1.506 -2.419
C 1.519 -0.641 -1.358
C -0.450 1.286 2.124
C 0.354 2.560 2.001
C -1.110 2.579 1.706
H -0.191 -1.847 0.646
H -1.832 -0.254 -1.713
H -1.399 -1.802 -3.617
H 0.900 -2.597 -4.057
H 2.765 -1.851 -2.611
H 2.316 -0.302 -0.713
H -0.656 0.931 3.121
H 1.029 2.631 1.163
H 0.699 3.000 2.924
H -1.775 3.033 2.423
H -1.406 2.663 0.672

Double bond: C3=C4
Triple bond: N1#C2
Aromatic bonds: C6:C7, C6:C11, C7:C8, C8:C9, C9:C10, C10:C11

CS[C@H]1C(=O)OC[C@H]1[S@](C)=O

21
CS[C@H]1C(=O)OC[C@H]1[S@](C)=O
C 2.166 0.437 -2.386
S 0.425 0.515 -1.924
C 0.453 -0.599 -0.508
C 1.188 -0.090 0.730
O 2.160 0.603 0.780
O 0.572 -0.564 1.837
C -0.595 -1.330 1.489
C -0.915 -0.966 0.046
S -2.205 0.338 -0.044
C -1.413 1.633 0.916
O -3.301 -0.194 0.802
H 2.790 0.821 -1.586
H 2.269 1.059 -3.271
H 2.445 -0.585 -2.636
H 0.966 -1.519 -0.811
H -0.358 -2.389 1.593
H -1.402 -1.069 2.171
H -1.387 -1.789 -0.489
H -1.188 1.271 1.917
H -0.521 1.989 0.403
H -2.151 2.430 0.968

Double bonds: C4=O5, S9=O11

C[S@](=O)[C@@H](O)/C=C\C1CC1

22
C[S@](=O)[C@@H](O)/C=C\C1CC1
C -1.188 -2.136 -0.599
S -0.710 -1.411 -2.168
O 0.285 -2.326 -2.796
C 0.375 -0.086 -1.458
O 1.243 0.254 -2.495
C -0.439 1.085 -1.051
C -0.737 1.424 0.208
C -0.262 0.747 1.443
C 0.473 1.557 2.476
C 1.206 0.513 1.682
H -0.290 -2.435 -0.061
H -1.761 -1.400 -0.037
H -1.805 -3.003 -0.819
H 0.893 -0.560 -0.621
H 1.527 -0.583 -2.894
H -0.829 1.672 -1.872
H -1.390 2.278 0.356
H -0.929 -0.005 1.845
H 0.270 1.360 3.517
H 0.674 2.590 2.232
H 1.501 -0.395 2.186
H 1.892 0.863 0.925

Double bonds: S2=O3, C6=C7

N#CCC(=O)OC(=O)CCc1ccccc1

27
N#CCC(=O)OC(=O)CCc1ccccc1
N -2.316 -1.183 -2.721
C -2.082 -0.242 -3.350
C -1.740 0.951 -4.119
C -0.284 1.369 -3.975
O 0.320 1.906 -4.847
O 0.352 1.013 -2.806
C -0.302 1.216 -1.606
O -1.238 1.956 -1.514
C 0.339 0.417 -0.518
C -0.333 0.630 0.834
C 0.316 -0.218 1.893
C -0.074 -1.545 2.071
C 0.553 -2.347 3.018
C 1.581 -1.831 3.799
C 1.977 -0.508 3.630
C 1.346 0.291 2.682
H -2.363 1.780 -3.786
H -1.919 0.782 -5.178
H 0.292 -0.631 -0.819
H 1.399 0.678 -0.485
H -0.277 1.684 1.105
H -1.390 0.380 0.746
H -0.877 -1.949 1.468
H 0.236 -3.373 3.147
H 2.066 -2.452 4.539
H 2.771 -0.098 4.238
H 1.649 1.322 2.558

Double bonds: C4=O5, C7=O8
Triple bond: N1#C2
Aromatic bonds: C11:C12, C11:C16, C12:C13, C13:C14, C14:C15, C15:C16